Conformers, computed (gas phase, atoms numbered as in the SMILES, hydrogens last, ±0.004 eV):

CC(=O)NCNS(=O)(=O)CN

conformer: shape | ΔE (eV)
1: C1-C2-N4-C5 169°; C2-N4-C5-N6 -63°; N4-C5-N6-S7 -65°; C5-N6-S7-O8 -14°; N6-S7-C10-N11 61° | 0.000
2: C1-C2-N4-C5 -174°; C2-N4-C5-N6 66°; N4-C5-N6-S7 67°; C5-N6-S7-O8 -123°; N6-S7-C10-N11 -60° | 0.004
3: C1-C2-N4-C5 -179°; C2-N4-C5-N6 71°; N4-C5-N6-S7 -141°; C5-N6-S7-O8 -27°; N6-S7-C10-N11 59° | 0.122
4: C1-C2-N4-C5 -172°; C2-N4-C5-N6 -68°; N4-C5-N6-S7 -100°; C5-N6-S7-O8 -18°; N6-S7-C10-N11 -63° | 0.136
5: C1-C2-N4-C5 176°; C2-N4-C5-N6 68°; N4-C5-N6-S7 100°; C5-N6-S7-O8 147°; N6-S7-C10-N11 63° | 0.136

CC(=O)NCNS(=O)(=O)CNC(C)=O

1: C1-C2-N4-C5 -178°; C2-N4-C5-N6 65°; N4-C5-N6-S7 104°; C5-N6-S7-O8 44°; N6-S7-C10-N11 -61°; hydrogen bond N4-H···O14 2.22 Å | 0.000
2: C1-C2-N4-C5 177°; C2-N4-C5-N6 -66°; N4-C5-N6-S7 -76°; C5-N6-S7-O8 -172°; N6-S7-C10-N11 -134°; hydrogen bond N4-H···O14 1.97 Å | 0.032
3: C1-C2-N4-C5 -177°; C2-N4-C5-N6 62°; N4-C5-N6-S7 165°; C5-N6-S7-O8 179°; N6-S7-C10-N11 54°; hydrogen bond N6-H···O3 2.24 Å | 0.111
4: C1-C2-N4-C5 -178°; C2-N4-C5-N6 77°; N4-C5-N6-S7 -156°; C5-N6-S7-O8 -143°; N6-S7-C10-N11 -60°; hydrogen bond N11-H···O3 1.92 Å | 0.149
5: C1-C2-N4-C5 172°; C2-N4-C5-N6 -67°; N4-C5-N6-S7 -113°; C5-N6-S7-O8 25°; N6-S7-C10-N11 62° | 0.189

CC(=O)NCS(=O)(=O)NCBr

1: C1-C2-N4-C5 172°; C2-N4-C5-S6 -93°; N4-C5-S6-O7 -54°; C5-S6-N9-C10 84°; S6-N9-C10-Br11 92° | 0.000
2: C1-C2-N4-C5 174°; C2-N4-C5-S6 -92°; N4-C5-S6-O7 -50°; C5-S6-N9-C10 71°; S6-N9-C10-Br11 128° | 0.014
3: C1-C2-N4-C5 -10°; C2-N4-C5-S6 -86°; N4-C5-S6-O7 61°; C5-S6-N9-C10 -76°; S6-N9-C10-Br11 84° | 0.018
4: C1-C2-N4-C5 -170°; C2-N4-C5-S6 93°; N4-C5-S6-O7 -169°; C5-S6-N9-C10 -84°; S6-N9-C10-Br11 173° | 0.073
5: C1-C2-N4-C5 171°; C2-N4-C5-S6 -93°; N4-C5-S6-O7 169°; C5-S6-N9-C10 83°; S6-N9-C10-Br11 -176° | 0.074

CC(=O)NCS(=O)(=O)NCS(C)(=O)=O

1: C1-C2-N4-C5 -179°; C2-N4-C5-S6 94°; N4-C5-S6-O7 -177°; C5-S6-N9-C10 -70°; S6-N9-C10-S11 -140° | 0.000
2: C1-C2-N4-C5 -179°; C2-N4-C5-S6 94°; N4-C5-S6-O7 -177°; C5-S6-N9-C10 -70°; S6-N9-C10-S11 -146° | 0.001
3: C1-C2-N4-C5 -177°; C2-N4-C5-S6 94°; N4-C5-S6-O7 48°; C5-S6-N9-C10 82°; S6-N9-C10-S11 129° | 0.041
4: C1-C2-N4-C5 174°; C2-N4-C5-S6 -95°; N4-C5-S6-O7 -52°; C5-S6-N9-C10 83°; S6-N9-C10-S11 174° | 0.042
5: C1-C2-N4-C5 172°; C2-N4-C5-S6 -78°; N4-C5-S6-O7 -145°; C5-S6-N9-C10 -100°; S6-N9-C10-S11 167° | 0.092

CC(=O)NCS(=O)(=O)NCc1ccccc1

1: C1-C2-N4-C5 -174°; C2-N4-C5-S6 96°; N4-C5-S6-O7 48°; C5-S6-N9-C10 -65°; S6-N9-C10-C11 180° | 0.000
2: C1-C2-N4-C5 178°; C2-N4-C5-S6 114°; N4-C5-S6-O7 179°; C5-S6-N9-C10 120°; S6-N9-C10-C11 -92° | 0.079
3: C1-C2-N4-C5 -178°; C2-N4-C5-S6 98°; N4-C5-S6-O7 48°; C5-S6-N9-C10 79°; S6-N9-C10-C11 140° | 0.079
4: C1-C2-N4-C5 -172°; C2-N4-C5-S6 109°; N4-C5-S6-O7 51°; C5-S6-N9-C10 109°; S6-N9-C10-C11 -159° | 0.079
5: C1-C2-N4-C5 -24°; C2-N4-C5-S6 -91°; N4-C5-S6-O7 172°; C5-S6-N9-C10 -106°; S6-N9-C10-C11 178° | 0.163

CC(=O)OCNS(=O)(=O)CC(C)(C)C

1: C1-C2-O4-C5 179°; C2-O4-C5-N6 -68°; O4-C5-N6-S7 -77°; C5-N6-S7-O8 -169°; N6-S7-C10-C11 175° | 0.000
2: C1-C2-O4-C5 179°; C2-O4-C5-N6 -67°; O4-C5-N6-S7 -71°; C5-N6-S7-O8 -18°; N6-S7-C10-C11 -171°; hydrogen bond N6-H···O3 2.30 Å | 0.043
3: C1-C2-O4-C5 -177°; C2-O4-C5-N6 66°; O4-C5-N6-S7 67°; C5-N6-S7-O8 -108°; N6-S7-C10-C11 -81°; hydrogen bond N6-H···O3 2.29 Å | 0.057
4: C1-C2-O4-C5 176°; C2-O4-C5-N6 -65°; O4-C5-N6-S7 -65°; C5-N6-S7-O8 101°; N6-S7-C10-C11 -79°; hydrogen bond N6-H···O3 2.27 Å | 0.058
5: C1-C2-O4-C5 -175°; C2-O4-C5-N6 165°; O4-C5-N6-S7 -78°; C5-N6-S7-O8 138°; N6-S7-C10-C11 -178° | 0.155